## Tautomers, calculated (isolated molecules, 298.15 K, machine-learned potential, ±1.5 kJ/mol)

| tautomer A | tautomer B | ΔH (A to B) (kJ/mol) | ΔG (A to B) (kJ/mol) | B at equilibrium (%) |
| --- | --- | --- | --- | --- |
| CC(O)=C1CN1Br | CC(=O)C1CN1Br | -74 | -73 | >99 |
| C=C(O)C1CN1Br | CC(=O)C1CN1Br | -49 | -52 | >99 |
| CC(O)=CC1CN1O | CC(=O)CC1CN1O | -25 | -29 | >99 |
| C=C(O)CC1CN1O | CC(=O)CC1CN1O | -43 | -48 | >99 |
| C=C(O)CN1CC1 | CC(=O)CN1CC1 | -39 | -43 | >99 |
| CC(O)=CN1CC1 | CC(=O)CN1CC1 | -23 | -26 | >99 |
| C=C(O)N1CC1C=O | CC(=O)N1CC1C=O | -76 | -78 | >99 |
| CC(=O)N1CC1=CO | CC(=O)N1CC1C=O | -67 | -68 | >99 |
| C=C(O)N1CC1=CO | CC(=O)N1CC1C=O | -152 | -155 | >99 |